# Conformers, calculated (isolated molecules, atoms numbered as in the SMILES, hydrogens last, from a machine-learned potential, ±0.004 eV)

## CC(C)CSSCC(C)(C)C

conformer	shape	ΔE (eV)
1	C1-C2-C4-S5 176°; C2-C4-S5-S6 -70°; C4-S5-S6-C7 94°; S5-S6-C7-C8 90°; S6-C7-C8-C9 60°	0.000
2	C1-C2-C4-S5 63°; C2-C4-S5-S6 66°; C4-S5-S6-C7 87°; S5-S6-C7-C8 92°; S6-C7-C8-C9 -61°	0.009
3	C1-C2-C4-S5 -173°; C2-C4-S5-S6 66°; C4-S5-S6-C7 85°; S5-S6-C7-C8 179°; S6-C7-C8-C9 -180°	0.025
4	C1-C2-C4-S5 -171°; C2-C4-S5-S6 66°; C4-S5-S6-C7 83°; S5-S6-C7-C8 -164°; S6-C7-C8-C9 64°	0.026
5	C1-C2-C4-S5 173°; C2-C4-S5-S6 179°; C4-S5-S6-C7 -86°; S5-S6-C7-C8 -92°; S6-C7-C8-C9 61°	0.053

## CC(C)(C)c1cc(C(N)=O)on1

conformer	shape	ΔE (eV)
1	C1-C2-C5-C6 59°; C6-C7-C8-N9 179°; C7-C8-N9-H23 1°	0.000
2	C1-C2-C5-C6 180°; C6-C7-C8-N9 1°; C7-C8-N9-H23 -178°	0.205
3	C1-C2-C5-C6 0°; C6-C7-C8-N9 -1°; C7-C8-N9-H23 -179°	0.231

## CC(C)(C)NNc1nnc2ccc(O)cc2n1

conformer	shape	ΔE (eV)
1	C1-C2-N5-N6 174°; C2-N5-N6-C7 -109°; N5-N6-C7-N8 -165°; C12-C13-O14-H31 -180°	0.000
2	C1-C2-N5-N6 54°; C2-N5-N6-C7 -108°; N5-N6-C7-N8 -166°; C12-C13-O14-H31 -1°	0.028
3	C1-C2-N5-N6 175°; C2-N5-N6-C7 -108°; N5-N6-C7-N8 16°; C12-C13-O14-H31 180°	0.061
4	C1-C2-N5-N6 54°; C2-N5-N6-C7 -109°; N5-N6-C7-N8 17°; C12-C13-O14-H31 0°	0.101